# Conformers of COc1ccc([C@H](N)CCF)cc1, calculated (isolated molecules, atoms numbered as in the SMILES, hydrogens last, ±0.1 kcal/mol)

conformer	shape	energy above the lowest (kcal/mol)
1	C1-O2-C3-C4 -179°; C5-C6-C7-N8 -140°; C6-C7-N8-H20 60°; C6-C7-C9-C10 -61°; C7-C9-C10-F11 -62°	0.00
2	C1-O2-C3-C4 -179°; C5-C6-C7-N8 -137°; C6-C7-N8-H20 50°; C6-C7-C9-C10 177°; C7-C9-C10-F11 56°	0.57
3	C1-O2-C3-C4 0°; C5-C6-C7-N8 -127°; C6-C7-N8-H20 -63°; C6-C7-C9-C10 -57°; C7-C9-C10-F11 -59°	0.77
4	C1-O2-C3-C4 0°; C5-C6-C7-N8 -132°; C6-C7-N8-H20 60°; C6-C7-C9-C10 -61°; C7-C9-C10-F11 -175°	1.07
5	C1-O2-C3-C4 -179°; C5-C6-C7-N8 -106°; C6-C7-N8-H20 -53°; C6-C7-C9-C10 -167°; C7-C9-C10-F11 67°	1.23